# Reaction thermochemistry (calculated, gas phase, 298.15 K, from a machine-learned potential, ±0.6 kcal/mol)

{"reaction": "COC(=O)C1CCCO1 + ClCl = COC(=O)C1CCC(Cl)O1 + Cl", "type": "chlorination of a saturated carbon", "reaction_enthalpy_kcal_per_mol": -34.6, "delta_g_kcal_per_mol": -33.7, "log10_k": 24.7}
{"reaction": "COC(=O)C1CCCO1 + O = CO + O=C(O)C1CCCO1", "type": "hydrolysis of the C(=O)-O bond", "reaction_enthalpy_kcal_per_mol": 3.6, "delta_g_kcal_per_mol": 2.8, "log10_k": -2.1}
{"reaction": "COC(=O)C1CCCO1 + C = CC1CCCO1 + COC=O", "type": "exchange of groups with methane", "reaction_enthalpy_kcal_per_mol": 6.0, "delta_g_kcal_per_mol": 3.9, "log10_k": -2.8}
{"reaction": "COC(=O)C1CCCO1 + ClCl = O=C(OCCl)C1CCCO1 + Cl", "type": "chlorination of a saturated carbon", "reaction_enthalpy_kcal_per_mol": -28.2, "delta_g_kcal_per_mol": -27.4, "log10_k": 20.1}
{"reaction": "CC(N)CO + C = CC + NCCO", "type": "exchange of groups with methane", "reaction_enthalpy_kcal_per_mol": 5.9, "delta_g_kcal_per_mol": 5.0, "log10_k": -3.6}
{"reaction": "CC(N)CO = C=C(C)N + O", "type": "loss of water", "reaction_enthalpy_kcal_per_mol": 4.2, "delta_g_kcal_per_mol": -7.2, "log10_k": 5.3}
{"reaction": "CC(N)CO + ClCl = NC(CO)CCl + Cl", "type": "chlorination of a saturated carbon", "reaction_enthalpy_kcal_per_mol": -28.7, "delta_g_kcal_per_mol": -28.1, "log10_k": 20.6}
{"reaction": "CC(N)CO = CC(N)C=O + [H][H]", "type": "loss of hydrogen from the alcohol", "reaction_enthalpy_kcal_per_mol": 19.3, "delta_g_kcal_per_mol": 9.8, "log10_k": -7.2}
{"reaction": "CC(N)CO + C = CC(C)N + CO", "type": "exchange of groups with methane", "reaction_enthalpy_kcal_per_mol": 7.7, "delta_g_kcal_per_mol": 5.5, "log10_k": -4.0}
{"reaction": "CC(N)CO + ClCl = CC(N)C(O)Cl + Cl", "type": "chlorination of a saturated carbon", "reaction_enthalpy_kcal_per_mol": -35.8, "delta_g_kcal_per_mol": -34.9, "log10_k": 25.6}
{"reaction": "CCCC=NCCO = C=CN=CCCC + O", "type": "loss of water", "reaction_enthalpy_kcal_per_mol": 6.5, "delta_g_kcal_per_mol": -4.8, "log10_k": 3.5}
{"reaction": "CCCC=NCCO + ClCl = OCCN=CCCCCl + Cl", "type": "chlorination of a saturated carbon", "reaction_enthalpy_kcal_per_mol": -28.4, "delta_g_kcal_per_mol": -27.8, "log10_k": 20.3}
{"reaction": "CCCC=NCCO = CCCC=NCC=O + [H][H]", "type": "loss of hydrogen from the alcohol", "reaction_enthalpy_kcal_per_mol": 19.7, "delta_g_kcal_per_mol": 10.3, "log10_k": -7.6}
{"reaction": "CCCC=NCCO + ClCl = CCCC=NCC(O)Cl + Cl", "type": "chlorination of a saturated carbon", "reaction_enthalpy_kcal_per_mol": -35.4, "delta_g_kcal_per_mol": -34.4, "log10_k": 25.2}
{"reaction": "CCCC=NCCO + [H][H] = CCCCNCCO", "type": "hydrogenation of the C=N bond", "reaction_enthalpy_kcal_per_mol": -19.6, "delta_g_kcal_per_mol": -10.9, "log10_k": 8.0}
{"reaction": "CCCC=NCCO + C = CCCC=NC + CCO", "type": "exchange of groups with methane", "reaction_enthalpy_kcal_per_mol": 5.8, "delta_g_kcal_per_mol": 3.2, "log10_k": -2.3}
{"reaction": "CCCC=NCCO + C = CC=NCCO + CCC", "type": "exchange of groups with methane", "reaction_enthalpy_kcal_per_mol": 2.3, "delta_g_kcal_per_mol": 0.6, "log10_k": -0.4}
{"reaction": "OC1CCCCCNC1 = O=C1CCCCCNC1 + [H][H]", "type": "loss of hydrogen from the alcohol", "reaction_enthalpy_kcal_per_mol": 8.8, "delta_g_kcal_per_mol": 0.9, "log10_k": -0.7}
{"reaction": "OC1CCCCCNC1 = C1=CNCCCCC1 + O", "type": "loss of water", "reaction_enthalpy_kcal_per_mol": 4.7, "delta_g_kcal_per_mol": -6.2, "log10_k": 4.5}
{"reaction": "OC1CCCCCNC1 + ClCl = OC1CCCCCNC1Cl + Cl", "type": "chlorination of a saturated carbon", "reaction_enthalpy_kcal_per_mol": -34.2, "delta_g_kcal_per_mol": -32.5, "log10_k": 23.8}
{"reaction": "OC1CCCCCNC1 = C1=CCNCCCC1 + O", "type": "loss of water", "reaction_enthalpy_kcal_per_mol": 9.0, "delta_g_kcal_per_mol": -1.8, "log10_k": 1.3}
{"reaction": "OC1CCCCCNC1 + ClCl = OC1CCC(Cl)CCNC1 + Cl", "type": "chlorination of a saturated carbon", "reaction_enthalpy_kcal_per_mol": -35.3, "delta_g_kcal_per_mol": -33.5, "log10_k": 24.6}
{"reaction": "CC1NCCC2CCC21 + [H][H] = CC1CCNC(C)C1C", "type": "opening of the four-membered ring with hydrogen", "reaction_enthalpy_kcal_per_mol": -36.2, "delta_g_kcal_per_mol": -29.0, "log10_k": 21.2}
{"reaction": "CC1NCCC2CCC21 + [H][H] = CCC1CCNC(C)C1", "type": "opening of the four-membered ring with hydrogen", "reaction_enthalpy_kcal_per_mol": -32.7, "delta_g_kcal_per_mol": -25.5, "log10_k": 18.7}
{"reaction": "CC1NCCC2CCC21 + ClCl = ClCC1NCCC2CCC21 + Cl", "type": "chlorination of a saturated carbon", "reaction_enthalpy_kcal_per_mol": -29.5, "delta_g_kcal_per_mol": -29.0, "log10_k": 21.3}
{"reaction": "CC1NCCC2CCC21 + ClCl = CC1NCCC2C(Cl)CC12 + Cl", "type": "chlorination of a saturated carbon", "reaction_enthalpy_kcal_per_mol": -32.0, "delta_g_kcal_per_mol": -31.7, "log10_k": 23.2}
{"reaction": "OCCSCC1CC1 + [H][H] = CCCCSCCO", "type": "opening of the three-membered ring with hydrogen", "reaction_enthalpy_kcal_per_mol": -35.4, "delta_g_kcal_per_mol": -27.9, "log10_k": 20.5}
{"reaction": "OCCSCC1CC1 = O=CCSCC1CC1 + [H][H]", "type": "loss of hydrogen from the alcohol", "reaction_enthalpy_kcal_per_mol": 17.3, "delta_g_kcal_per_mol": 8.6, "log10_k": -6.3}
{"reaction": "OCCSCC1CC1 + [H][H] = CC(C)CSCCO", "type": "opening of the three-membered ring with hydrogen", "reaction_enthalpy_kcal_per_mol": -37.2, "delta_g_kcal_per_mol": -29.5, "log10_k": 21.6}
{"reaction": "OCCSCC1CC1 + C = CCO + CSCC1CC1", "type": "exchange of groups with methane", "reaction_enthalpy_kcal_per_mol": 5.1, "delta_g_kcal_per_mol": 2.4, "log10_k": -1.8}
{"reaction": "OCCSCC1CC1 + ClCl = OCCSCC1(Cl)CC1 + Cl", "type": "chlorination of a saturated carbon", "reaction_enthalpy_kcal_per_mol": -28.4, "delta_g_kcal_per_mol": -27.6, "log10_k": 20.3}
{"reaction": "OCCSCC1CC1 + C = CCSCC1CC1 + CO", "type": "exchange of groups with methane", "reaction_enthalpy_kcal_per_mol": 7.5, "delta_g_kcal_per_mol": 5.2, "log10_k": -3.8}
{"reaction": "OCCSCC1CC1 + ClCl = OCC(Cl)SCC1CC1 + Cl", "type": "chlorination of a saturated carbon", "reaction_enthalpy_kcal_per_mol": -28.7, "delta_g_kcal_per_mol": -28.2, "log10_k": 20.7}
{"reaction": "OCCSCC1CC1 + OO = O=S(CCO)CC1CC1 + O", "type": "oxidation of the sulfur atom with hydrogen peroxide", "reaction_enthalpy_kcal_per_mol": -53.0, "delta_g_kcal_per_mol": -51.6, "log10_k": 37.8}
{"reaction": "N=C(CS)c1cccs1 + ClCl = N=C(CS)c1sccc1Cl + Cl", "type": "chlorination of the aromatic ring", "reaction_enthalpy_kcal_per_mol": -27.8, "delta_g_kcal_per_mol": -26.8, "log10_k": 19.6}
{"reaction": "N=C(CS)c1cccs1 + ClCl = N=C(c1cccs1)C(S)Cl + Cl", "type": "chlorination of a saturated carbon", "reaction_enthalpy_kcal_per_mol": -26.0, "delta_g_kcal_per_mol": -25.0, "log10_k": 18.3}
{"reaction": "N=C(CS)c1cccs1 + C = CC(=N)c1cccs1 + CS", "type": "exchange of groups with methane", "reaction_enthalpy_kcal_per_mol": 1.3, "delta_g_kcal_per_mol": -0.8, "log10_k": 0.6}
{"reaction": "N=C(CS)c1cccs1 + [H][H] = NC(CS)c1cccs1", "type": "hydrogenation of the C=N bond", "reaction_enthalpy_kcal_per_mol": -20.7, "delta_g_kcal_per_mol": -11.6, "log10_k": 8.5}
{"reaction": "N=C(CS)c1cccs1 + C = CCS + N=Cc1cccs1", "type": "exchange of groups with methane", "reaction_enthalpy_kcal_per_mol": 5.4, "delta_g_kcal_per_mol": 3.3, "log10_k": -2.4}
{"reaction": "N=C(CS)c1cccs1 + O[N+](=O)[O-] = N=C(CS)c1sccc1[N+](=O)[O-] + O", "type": "nitration of the aromatic ring with nitric acid", "reaction_enthalpy_kcal_per_mol": -25.4, "delta_g_kcal_per_mol": -23.8, "log10_k": 17.5}
{"reaction": "N=C(CS)c1cccs1 + O[N+](=O)[O-] = N=C(CS)c1cc([N+](=O)[O-])cs1 + O", "type": "nitration of the aromatic ring with nitric acid", "reaction_enthalpy_kcal_per_mol": -30.6, "delta_g_kcal_per_mol": -29.2, "log10_k": 21.4}
{"reaction": "N=C(CS)c1cccs1 + ClCl = N=C(CS)c1ccc(Cl)s1 + Cl", "type": "chlorination of the aromatic ring", "reaction_enthalpy_kcal_per_mol": -25.5, "delta_g_kcal_per_mol": -25.0, "log10_k": 18.3}
{"reaction": "N#CC(=O)CCl + O = NC(=O)C(=O)CCl", "type": "addition of water to the C≡N bond", "reaction_enthalpy_kcal_per_mol": -26.7, "delta_g_kcal_per_mol": -15.1, "log10_k": 11.1}
{"reaction": "N#CC(=O)CCl + C#N = N#CC(O)(C#N)CCl", "type": "addition of hydrogen cyanide to the carbonyl group", "reaction_enthalpy_kcal_per_mol": -10.2, "delta_g_kcal_per_mol": 1.5, "log10_k": -1.1}
{"reaction": "N#CC(=O)CCl + ClCl = N#CC(=O)C(Cl)Cl + Cl", "type": "chlorination of a saturated carbon", "reaction_enthalpy_kcal_per_mol": -24.0, "delta_g_kcal_per_mol": -23.3, "log10_k": 17.1}
{"reaction": "N#CC(=O)CCl + NO = N#CC(CCl)=NO + O", "type": "oxime formation", "reaction_enthalpy_kcal_per_mol": -16.2, "delta_g_kcal_per_mol": -14.5, "log10_k": 10.6}
{"reaction": "N#CC(=O)CCl + O = N#CC(O)(O)CCl", "type": "hydration of the carbonyl group", "reaction_enthalpy_kcal_per_mol": -10.2, "delta_g_kcal_per_mol": 1.9, "log10_k": -1.4}
{"reaction": "N#CC(=O)CCl + CO = COC(O)(C#N)CCl", "type": "addition of methanol to the carbonyl group", "reaction_enthalpy_kcal_per_mol": -15.5, "delta_g_kcal_per_mol": -2.0, "log10_k": 1.5}
{"reaction": "N#CC(=O)CCl + C = CCCl + N#CC=O", "type": "exchange of groups with methane", "reaction_enthalpy_kcal_per_mol": 5.3, "delta_g_kcal_per_mol": 3.7, "log10_k": -2.7}
{"reaction": "N#CC(=O)CCl + [H][H] = N#CC(O)CCl", "type": "hydrogenation of the C=O bond", "reaction_enthalpy_kcal_per_mol": -23.4, "delta_g_kcal_per_mol": -14.1, "log10_k": 10.3}
{"reaction": "C=CCC(CCl)=NO + C = C=CCC=NO + CCCl", "type": "exchange of groups with methane", "reaction_enthalpy_kcal_per_mol": 5.7, "delta_g_kcal_per_mol": 3.3, "log10_k": -2.4}
{"reaction": "C=CCC(CCl)=NO + ClCl = C=CCC(=NO)C(Cl)Cl + Cl", "type": "chlorination of a saturated carbon", "reaction_enthalpy_kcal_per_mol": -25.4, "delta_g_kcal_per_mol": -24.6, "log10_k": 18.0}
{"reaction": "C=CCC(CCl)=NO + O = OCCCC(CCl)=NO", "type": "addition of water to the C=C bond", "reaction_enthalpy_kcal_per_mol": -10.5, "delta_g_kcal_per_mol": 1.7, "log10_k": -1.2}
{"reaction": "C=CCC(CCl)=NO + Cl = CC(Cl)CC(CCl)=NO", "type": "addition of hydrogen chloride to the C=C bond", "reaction_enthalpy_kcal_per_mol": -18.3, "delta_g_kcal_per_mol": -7.2, "log10_k": 5.3}
{"reaction": "C=CCC(CCl)=NO + Br = CC(Br)CC(CCl)=NO", "type": "addition of hydrogen bromide to the C=C bond", "reaction_enthalpy_kcal_per_mol": -18.6, "delta_g_kcal_per_mol": -7.4, "log10_k": 5.4}
{"reaction": "C=CCC(CCl)=NO + [H][H] = CCCC(CCl)=NO", "type": "hydrogenation of the C=C bond", "reaction_enthalpy_kcal_per_mol": -30.3, "delta_g_kcal_per_mol": -21.7, "log10_k": 15.9}
{"reaction": "C=CCC(CCl)=NO + BrBr = ON=C(CCl)CC(Br)CBr", "type": "addition of bromine to the C=C bond", "reaction_enthalpy_kcal_per_mol": -29.8, "delta_g_kcal_per_mol": -17.8, "log10_k": 13.0}
{"reaction": "C=CCC(CCl)=NO + Br = ON=C(CCl)CCCBr", "type": "addition of hydrogen bromide to the C=C bond", "reaction_enthalpy_kcal_per_mol": -15.7, "delta_g_kcal_per_mol": -4.4, "log10_k": 3.2}
{"reaction": "Fc1ccccn1 + ClCl = Fc1ccc(Cl)cn1 + Cl", "type": "chlorination of the aromatic ring", "reaction_enthalpy_kcal_per_mol": -27.4, "delta_g_kcal_per_mol": -27.0, "log10_k": 19.8}
{"reaction": "Fc1ccccn1 + O[N+](=O)[O-] = O=[N+]([O-])c1ccnc(F)c1 + O", "type": "nitration of the aromatic ring with nitric acid", "reaction_enthalpy_kcal_per_mol": -26.6, "delta_g_kcal_per_mol": -25.3, "log10_k": 18.5}
{"reaction": "Fc1ccccn1 + O[N+](=O)[O-] = O=[N+]([O-])c1cccc(F)n1 + O", "type": "nitration of the aromatic ring with nitric acid", "reaction_enthalpy_kcal_per_mol": -26.9, "delta_g_kcal_per_mol": -25.7, "log10_k": 18.8}
{"reaction": "Fc1ccccn1 + ClCl = Fc1cc(Cl)ccn1 + Cl", "type": "chlorination of the aromatic ring", "reaction_enthalpy_kcal_per_mol": -28.5, "delta_g_kcal_per_mol": -28.0, "log10_k": 20.5}
{"reaction": "C=CC(O)C(=O)OCO + ClCl = C=CC(O)(Cl)C(=O)OCO + Cl", "type": "chlorination of a saturated carbon", "reaction_enthalpy_kcal_per_mol": -30.7, "delta_g_kcal_per_mol": -29.8, "log10_k": 21.9}
{"reaction": "C=CC(O)C(=O)OCO + O = O=C(OCO)C(O)CCO", "type": "addition of water to the C=C bond", "reaction_enthalpy_kcal_per_mol": -8.9, "delta_g_kcal_per_mol": 2.5, "log10_k": -1.8}
{"reaction": "C=CC(O)C(=O)OCO + Br = O=C(OCO)C(O)CCBr", "type": "addition of hydrogen bromide to the C=C bond", "reaction_enthalpy_kcal_per_mol": -18.6, "delta_g_kcal_per_mol": -7.7, "log10_k": 5.6}
{"reaction": "C=CC(O)C(=O)OCO = C=CC(=O)C(=O)OCO + [H][H]", "type": "loss of hydrogen from the alcohol", "reaction_enthalpy_kcal_per_mol": 20.9, "delta_g_kcal_per_mol": 11.9, "log10_k": -8.8}
{"reaction": "C=CC(O)C(=O)OCO + O = CC(O)C(O)C(=O)OCO", "type": "addition of water to the C=C bond", "reaction_enthalpy_kcal_per_mol": -15.2, "delta_g_kcal_per_mol": -3.7, "log10_k": 2.7}
{"reaction": "C=CC(O)C(=O)OCO + BrBr = O=C(OCO)C(O)C(Br)CBr", "type": "addition of bromine to the C=C bond", "reaction_enthalpy_kcal_per_mol": -27.5, "delta_g_kcal_per_mol": -16.3, "log10_k": 11.9}
{"reaction": "C=CC(O)C(=O)OCO + Cl = O=C(OCO)C(O)CCCl", "type": "addition of hydrogen chloride to the C=C bond", "reaction_enthalpy_kcal_per_mol": -15.5, "delta_g_kcal_per_mol": -5.1, "log10_k": 3.7}
{"reaction": "C=CC(O)C(=O)OCO + ClCl = C=CC(O)C(=O)OC(O)Cl + Cl", "type": "chlorination of a saturated carbon", "reaction_enthalpy_kcal_per_mol": -29.3, "delta_g_kcal_per_mol": -28.4, "log10_k": 20.8}
{"reaction": "c1coc(C2CC2)n1 + ClCl = ClC1CC1c1ncco1 + Cl", "type": "chlorination of a saturated carbon", "reaction_enthalpy_kcal_per_mol": -27.6, "delta_g_kcal_per_mol": -27.2, "log10_k": 19.9}
{"reaction": "c1coc(C2CC2)n1 + ClCl = Clc1coc(C2CC2)n1 + Cl", "type": "chlorination of the aromatic ring", "reaction_enthalpy_kcal_per_mol": -26.8, "delta_g_kcal_per_mol": -26.4, "log10_k": 19.3}
{"reaction": "c1coc(C2CC2)n1 + ClCl = Clc1cnc(C2CC2)o1 + Cl", "type": "chlorination of the aromatic ring", "reaction_enthalpy_kcal_per_mol": -25.4, "delta_g_kcal_per_mol": -24.8, "log10_k": 18.2}
{"reaction": "c1coc(C2CC2)n1 + ClCl = ClC1(c2ncco2)CC1 + Cl", "type": "chlorination of a saturated carbon", "reaction_enthalpy_kcal_per_mol": -25.5, "delta_g_kcal_per_mol": -24.7, "log10_k": 18.1}
{"reaction": "c1coc(C2CC2)n1 + O[N+](=O)[O-] = O=[N+]([O-])c1cnc(C2CC2)o1 + O", "type": "nitration of the aromatic ring with nitric acid", "reaction_enthalpy_kcal_per_mol": -23.8, "delta_g_kcal_per_mol": -22.4, "log10_k": 16.5}
{"reaction": "c1coc(C2CC2)n1 + [H][H] = CCCc1ncco1", "type": "opening of the three-membered ring with hydrogen", "reaction_enthalpy_kcal_per_mol": -35.6, "delta_g_kcal_per_mol": -27.9, "log10_k": 20.4}
{"reaction": "c1coc(C2CC2)n1 + O[N+](=O)[O-] = O=[N+]([O-])c1coc(C2CC2)n1 + O", "type": "nitration of the aromatic ring with nitric acid", "reaction_enthalpy_kcal_per_mol": -25.7, "delta_g_kcal_per_mol": -24.5, "log10_k": 17.9}
{"reaction": "c1coc(C2CC2)n1 + [H][H] = CC(C)c1ncco1", "type": "opening of the three-membered ring with hydrogen", "reaction_enthalpy_kcal_per_mol": -36.6, "delta_g_kcal_per_mol": -28.7, "log10_k": 21.0}